Enthalpies of isomers (calculated, isolated molecules, 298.15 K, ±0.009 eV)

C9H12O2

isomer	enthalpy above the lowest of these (eV)
C=C/C=C(/C(=O)OC)C1CC1	0.000
C=C/C=C(\C(=O)OC)C1CC1	0.028

C8H10FNO

isomer	enthalpy above the lowest of these (eV)
NC(=O)[C@H]1C=C[C@@H](CF)C=C1	0.000
NC(=O)[C@H]1C=C[C@H](CF)C=C1	0.065

C6H14N2O

isomer	enthalpy above the lowest of these (eV)
COC/C=N/CN(C)C	0.000
COC/C=N\CN(C)C	0.095

C8H15NO

isomer	enthalpy above the lowest of these (eV)
NC[C@@H]1CCCC[C@H]1C=O	0.000
NC[C@@H]1CCCC[C@@H]1C=O	0.057

C7H14BN3O2S

isomer	enthalpy above the lowest of these (eV)
CS[C@@H]1[C@@H](C#N)NC[C@]1(CN)B(O)O	0.000
CS[C@@H]1[C@H](C#N)NC[C@@]1(CN)B(O)O	0.045
CS[C@@H]1[C@H](C#N)NC[C@]1(CN)B(O)O	0.169
CS[C@@H]1[C@@H](C#N)NC[C@@]1(CN)B(O)O	0.221

C7H13BrO

isomer	enthalpy above the lowest of these (eV)
OC[C@H]1CC[C@H](Br)CC1	0.000
OC[C@H]1CC[C@@H](Br)CC1	0.007